## Conformers, computed (gas phase, atoms numbered as in the SMILES, hydrogens last, ±0.1 kcal/mol)

### CC(C)(C[N+](=O)[O-])c1ncnc2c1C[C@@H](/C=N/O)CC2

conformer: shape, ΔE (kcal/mol)
1: C1-C2-C4-N5 -68°; C2-C4-N5-O6 -171°; C1-C2-C8-N9 141°; C14-C15-C16-N17 1°; C16-N17-O18-H34 -180°, 0.00
2: C1-C2-C4-N5 64°; C2-C4-N5-O6 87°; C1-C2-C8-N9 154°; C14-C15-C16-N17 3°; C16-N17-O18-H34 178°, 0.83
3: C1-C2-C4-N5 62°; C2-C4-N5-O6 76°; C1-C2-C8-N9 13°; C14-C15-C16-N17 -116°; C16-N17-O18-H34 179°, 0.87
4: C1-C2-C4-N5 -53°; C2-C4-N5-O6 -92°; C1-C2-C8-N9 135°; C14-C15-C16-N17 0°; C16-N17-O18-H34 179°, 1.57
5: C1-C2-C4-N5 -177°; C2-C4-N5-O6 94°; C1-C2-C8-N9 -39°; C14-C15-C16-N17 -115°; C16-N17-O18-H34 -180°, 1.63

### CC(C)(C[Si](C)(C)[C@@H](N)C(C)(C)CNN)c1cnc(CCO)o1

1: C1-C2-C4-Si5 178°; C2-C4-Si5-C6 44°; C4-Si5-C8-N9 -168°; Si5-C8-N9-H39 -158°; Si5-C8-C10-C11 78°; hydrogen bond O22-H···N18 2.12 Å, 0.00
2: C1-C2-C4-Si5 -163°; C2-C4-Si5-C6 178°; C4-Si5-C8-N9 154°; Si5-C8-N9-H39 -163°; Si5-C8-C10-C11 -69°; hydrogen bond O22-H···N18 2.13 Å, 0.14
3: C1-C2-C4-Si5 71°; C2-C4-Si5-C6 176°; C4-Si5-C8-N9 82°; Si5-C8-N9-H39 -171°; Si5-C8-C10-C11 -53°, 0.52
4: C1-C2-C4-Si5 -155°; C2-C4-Si5-C6 -179°; C4-Si5-C8-N9 147°; Si5-C8-N9-H39 -148°; Si5-C8-C10-C11 -71°, 0.64
5: C1-C2-C4-Si5 -165°; C2-C4-Si5-C6 73°; C4-Si5-C8-N9 -171°; Si5-C8-N9-H39 -165°; Si5-C8-C10-C11 -173°; hydrogen bond O22-H···N18 2.13 Å, 1.17